# Calculated reaction energies (isolated molecules, 298.15 K, ±2 kJ/mol)

reaction	type	reaction enthalpy (kJ/mol)
CC(=[N+]=[N-])C1CO1 + C -> CC + [N-]=[N+]=CC1CO1	exchange of groups with methane	19.0
CC(=[N+]=[N-])C1CO1 + O -> CC(=[N+]=[N-])C(O)CO	opening of the epoxide with water	-91.5
CC(=[N+]=[N-])S(C)(=O)=O + O -> CC(O)S(C)(=O)=O + N#N	exchange of diazo nitrogen for water	-255.6
CC(=[N+]=[N-])S(C)(=O)=O + C -> CC + CS(=O)(=O)C=[N+]=[N-]	exchange of groups with methane	20.4
CC(=[N+]=[N-])[N+](=O)[O-] + ClCl -> [N-]=[N+]=C(CCl)[N+](=O)[O-] + Cl	chlorination of a saturated carbon	-105.1
CC(=[N+]=[N-])[N+](=O)[O-] + C -> CC + [N-]=[N+]=C[N+](=O)[O-]	exchange of groups with methane	29.2